Enthalpies of homolysis, calculated (gas phase, 298.15 K, machine-learned potential, ±0.5 kcal/mol):

**CCc1cc2cccc(Cc3ccccc3)c2[nH]1**

| bond | radicals formed | enthalpy of homolysis (kcal/mol) |
| --- | --- | --- |
| C-C | [CH3] + [CH2]c1cc2cccc(Cc3ccccc3)c2[nH]1 | 75.1 |
| C-C | [CH2]C + [c]1cc2cccc(Cc3ccccc3)c2[nH]1 | 110.4 |
| C-C | CCc1cc2ccc[c]c2[nH]1 + [CH2]c1ccccc1 | 94.1 |
| C-C | [CH2]c1cccc2cc(CC)[nH]c12 + [c]1ccccc1 | 91.9 |
| C-H | [CH2]Cc1cc2cccc(Cc3ccccc3)c2[nH]1 + [H] | 101.4 |
| C-H | C[CH]c1cc2cccc(Cc3ccccc3)c2[nH]1 + [H] | 84.8 |
| C-H | CCc1[c]c2cccc(Cc3ccccc3)c2[nH]1 + [H] | 119.7 |
| C-H | CCc1cc2[c]ccc(Cc3ccccc3)c2[nH]1 + [H] | 113.1 |
| C-H | CCc1cc2c[c]cc(Cc3ccccc3)c2[nH]1 + [H] | 112.9 |
| C-H | CCc1cc2cc[c]c(Cc3ccccc3)c2[nH]1 + [H] | 113.0 |
| C-H | CCc1cc2cccc([CH]c3ccccc3)c2[nH]1 + [H] | 83.8 |
| C-H | CCc1cc2cccc(Cc3[c]cccc3)c2[nH]1 + [H] | 112.5 |
| C-H | CCc1cc2cccc(Cc3c[c]ccc3)c2[nH]1 + [H] | 112.5 |
| C-H | CCc1cc2cccc(Cc3cc[c]cc3)c2[nH]1 + [H] | 112.9 |
| N-H | CCC1=Cc2cccc(Cc3ccccc3)c2[N]1 + [H] | 91.9 |

**COC(=O)CC(=O)CS**

| bond | radicals formed | enthalpy of homolysis (kcal/mol) |
| --- | --- | --- |
| C-O | [CH3] + [O]C(=O)CC(=O)CS | 89.4 |
| C-O | C[O] + O=[C]CC(=O)CS | 100.6 |
| C-C | CO[C]=O + [CH2]C(=O)CS | 86.7 |
| C-C | [CH2]C(=O)OC + O=[C]CS | 79.4 |
| C-C | COC(=O)C[C]=O + [CH2]S | 78.5 |
| C-S | [CH2]C(=O)CC(=O)OC + [SH] | 68.8 |
| C-H | [CH2]OC(=O)CC(=O)CS + [H] | 100.5 |
| C-H | COC(=O)[CH]C(=O)CS + [H] | 92.8 |
| C-H | COC(=O)CC(=O)[CH]S + [H] | 82.0 |
| S-H | COC(=O)CC(=O)C[S] + [H] | 87.2 |

**O=CN1CCC(C(=O)O)CC1**

| bond | radicals formed | enthalpy of homolysis (kcal/mol) |
| --- | --- | --- |
| C-N | [CH]=O + O=C(O)C1CC[N]CC1 | 95.1 |
| C-C | O=CN1CC[CH]CC1 + O=[C]O | 91.5 |
| C-O | O=[C]C1CCN(C=O)CC1 + [OH] | 109.5 |
| C-H | O=[C]N1CCC(C(=O)O)CC1 + [H] | 94.4 |
| C-H | O=CN1[CH]CC(C(=O)O)CC1 + [H] | 93.5 |
| C-H | O=CN1C[CH]C(C(=O)O)CC1 + [H] | 101.2 |
| C-H | O=CN1CC[C](C(=O)O)CC1 + [H] | 91.0 |
| O-H | [O]C(=O)C1CCN(C=O)CC1 + [H] | 109.7 |